**Conformers of CC(=O)OC(=O)CCC(=O)S(C)(=O)=O (computed, isolated molecules, atoms numbered as in the SMILES, hydrogens last, from a machine-learned potential, ±0.1 kcal/mol)**

conformer	shape	relative energy (kcal/mol)
1	C1-C2-O4-C5 -41°; C2-O4-C5-O6 -13°; O4-C5-C7-C8 -164°; C5-C7-C8-C9 66°; C7-C8-C9-O10 -1°	0.00
2	C1-C2-O4-C5 41°; C2-O4-C5-O6 12°; O4-C5-C7-C8 167°; C5-C7-C8-C9 -66°; C7-C8-C9-O10 -1°	0.01
3	C1-C2-O4-C5 150°; C2-O4-C5-O6 -30°; O4-C5-C7-C8 167°; C5-C7-C8-C9 -69°; C7-C8-C9-O10 -2°	0.40
4	C1-C2-O4-C5 164°; C2-O4-C5-O6 164°; O4-C5-C7-C8 -163°; C5-C7-C8-C9 58°; C7-C8-C9-O10 -143°	0.73